## Tautomeric equilibria (calculated, isolated molecules, 298.15 K, from a machine-learned potential, ±0.5 kcal/mol)

tautomer A: tautomer B | ΔH (A to B) (kcal/mol) | ΔG (A to B) (kcal/mol) | B at equilibrium (%)
CCNC(=O)CP(C)(C)=O: CCN=C(O)CP(C)(C)=O | 13.8 | 14.2 | <1
CCNC(=O)CP(C)(C)=O: CCNC(O)=CP(C)(C)=O | 13.0 | 13.1 | <1